## Acidities, computed (isolated molecules, 298.15 K, ±2 kJ/mol)

### CC(=O)NC1CNCO1

ion formed	atom	deprotonation enthalpy (kJ/mol)
CC(=O)[N-]C1CNCO1	N	1481
[CH2-]C(=O)NC1CNCO1	C	1542
CC(=O)NC1C[N-]CO1	N	1553

### CN(C)c1cccc(CCC#N)c1

ion formed	atom	deprotonation enthalpy (kJ/mol)
CN(C)c1cccc(C[CH-]C#N)c1	C	1552

### COCCC(=NO)c1ccc(C#N)cc1

ion formed	atom	deprotonation enthalpy (kJ/mol)
COCCC(=N[O-])c1ccc(C#N)cc1	O	1424